# Bond strengths (calculated, gas phase, 298.15 K, ±2 kJ/mol)

## FC(F)c1nn[nH]n1

bond,radicals formed,bond dissociation enthalpy (kJ/mol)
C-F,[F] (fluorine atom) + F[CH]c1nn[nH]n1,460
C-C,F[CH]F + [c]1nn[nH]n1,467
C-H,F[C](F)c1nn[nH]n1 + [H] (hydrogen atom),410
N-H,FC(F)C1=N[N]N=N1 + [H] (hydrogen atom),483

## CC(=O)Nc1coc(C(C)=O)n1

bond,radicals formed,bond dissociation enthalpy (kJ/mol)
C-C,[CH3] (methyl radical) + CC(=O)c1nc(N[C]=O)co1,379
C-N,C[C]=O (acetyl radical) + CC(=O)c1nc([NH])co1,352
C-N,CC([NH])=O + CC(=O)c1n[c]co1,498
C-C,CC(=O)Nc1co[c]n1 + C[C]=O (acetyl radical),432
C-C,CC(=O)Nc1coc([C]=O)n1 + [CH3] (methyl radical),372
C-H,[CH2]C(=O)Nc1coc(C(C)=O)n1 + [H] (hydrogen atom),410
N-H,CC(=O)[N]c1coc(C(C)=O)n1 + [H] (hydrogen atom),413
C-H,CC(=O)Nc1[c]oc(C(C)=O)n1 + [H] (hydrogen atom),516
C-H,[CH2]C(=O)c1nc(NC(C)=O)co1 + [H] (hydrogen atom),407

## CSc1cccc(OCF)c1

bond,radicals formed,bond dissociation enthalpy (kJ/mol)
C-S,[CH3] (methyl radical) + FCOc1cccc([S])c1,284
C-S,C[S] + FCOc1c[c]ccc1,362
C-O,CSc1c[c]ccc1 + [O]CF,412
C-O,CSc1cccc([O])c1 + [CH2]F,305
C-F,[CH2]Oc1cccc(SC)c1 + [F] (fluorine atom),483
C-H,[CH2]Sc1cccc(OCF)c1 + [H] (hydrogen atom),394
C-H,CSc1[c]ccc(OCF)c1 + [H] (hydrogen atom),474
C-H,CSc1c[c]cc(OCF)c1 + [H] (hydrogen atom),471
C-H,CSc1cc[c]c(OCF)c1 + [H] (hydrogen atom),478
C-H,CSc1cccc(O[CH]F)c1 + [H] (hydrogen atom),420
C-H,CSc1[c]c(OCF)ccc1 + [H] (hydrogen atom),472

## O=[N+]([O-])C1CCCC1C1CC1

bond,radicals formed,bond dissociation enthalpy (kJ/mol)
C-C,O=[N+]([O-])C1[CH]CCC1 + [CH]1CC1,402
C-H,O=[N+]([O-])[C]1CCCC1C1CC1 + [H] (hydrogen atom),389
C-H,O=[N+]([O-])C1[CH]CCC1C1CC1 + [H] (hydrogen atom),407
C-H,O=[N+]([O-])C1C[CH]CC1C1CC1 + [H] (hydrogen atom),408
C-H,O=[N+]([O-])C1CC[CH]C1C1CC1 + [H] (hydrogen atom),409
C-H,O=[N+]([O-])C1CCC[C]1C1CC1 + [H] (hydrogen atom),386
C-H,O=[N+]([O-])C1CCCC1[C]1CC1 + [H] (hydrogen atom),446
C-H,O=[N+]([O-])C1CCCC1C1[CH]C1 + [H] (hydrogen atom),456
C-N,O=[N+][O-] + [CH]1CCCC1C1CC1,257

## N#Cc1cocc1C#N

bond,radicals formed,bond dissociation enthalpy (kJ/mol)
C-C,[C]#N + N#Cc1[c]coc1,578
C-H,N#Cc1[c]occ1C#N + [H] (hydrogen atom),512

## C#CC(CO)OP(=O)(O)O

bond,radicals formed,bond dissociation enthalpy (kJ/mol)
C-C,[C]#C + O=P(O)(O)O[CH]CO,508
C-C,C#C[CH]OP(=O)(O)O + [CH2]O,336
C-O,C#CC([CH2])OP(=O)(O)O + [OH] (hydroxyl radical),418
C-O,C#C[CH]CO + [O]P(=O)(O)O,352
O-P,C#CC([O])CO + O=[P](O)O,483
O-P,C#CC(CO)O[P](=O)O + [OH] (hydroxyl radical),524
C-H,[C]#CC(CO)OP(=O)(O)O + [H] (hydrogen atom),560
C-H,C#C[C](CO)OP(=O)(O)O + [H] (hydrogen atom),372
C-H,C#CC([CH]O)OP(=O)(O)O + [H] (hydrogen atom),395
O-H,C#CC(C[O])OP(=O)(O)O + [H] (hydrogen atom),453
O-H,C#CC(CO)OP([O])(=O)O + [H] (hydrogen atom),492

## C=CC=CC=C[Si](C)(C)C

bond,radicals formed,bond dissociation enthalpy (kJ/mol)
C-C,[CH]=C (vinyl radical) + [CH]=CC=C[Si](C)(C)C,490
C-C,[CH]=CC=C + [CH]=C[Si](C)(C)C,477
C-Si,[CH]=CC=CC=C + C[Si](C)C,427
C-Si,C=CC=CC=C[Si](C)C + [CH3] (methyl radical),373
C-H,[CH]=CC=CC=C[Si](C)(C)C + [H] (hydrogen atom),466
C-H,C=[C]C=CC=C[Si](C)(C)C + [H] (hydrogen atom),401
C-H,C=C[C]=CC=C[Si](C)(C)C + [H] (hydrogen atom),429
C-H,C=CC=[C]C=C[Si](C)(C)C + [H] (hydrogen atom),427
C-H,C=CC=C[C]=C[Si](C)(C)C + [H] (hydrogen atom),385
C-H,C=CC=CC=[C][Si](C)(C)C + [H] (hydrogen atom),430
C-H,[CH2][Si](C)(C)C=CC=CC=C + [H] (hydrogen atom),419